## Electron affinities of radicals, calculated (isolated molecules, 298.15 K, from a machine-learned potential, ±2 kJ/mol)

| radical | anion | electron affinity (kJ/mol) |
| --- | --- | --- |
| [O]Cc1cc(=O)c2ccccc2o1 | O=c1cc(C[O-])oc2ccccc12 | 261 |